**Calculated molecules in contact (gas phase, best geometry found, against the relaxed molecules far apart, ±0.004 eV)**

pair,interaction energy (eV),closest contact
PCCl with CC#N (acetonitrile),-0.201,H···N 2.54 Å